Conformers (computed, gas phase, atoms numbered as in the SMILES, hydrogens last, ±0.4 kJ/mol)

CC(=O)OCNC(=O)[C@@H](N)Br

conformer,shape,energy above the lowest (kJ/mol)
1,C1-C2-O4-C5 179°; C2-O4-C5-N6 68°; O4-C5-N6-C7 98°; C5-N6-C7-O8 -1°; N6-C7-C9-N10 154°,0.00
2,C1-C2-O4-C5 179°; C2-O4-C5-N6 68°; O4-C5-N6-C7 103°; C5-N6-C7-O8 -4°; N6-C7-C9-N10 156°,0.07
3,C1-C2-O4-C5 -178°; C2-O4-C5-N6 178°; O4-C5-N6-C7 -81°; C5-N6-C7-O8 -12°; N6-C7-C9-N10 158°,10.10
4,C1-C2-O4-C5 -178°; C2-O4-C5-N6 70°; O4-C5-N6-C7 87°; C5-N6-C7-O8 11°; N6-C7-C9-N10 -29°,18.08
5,C1-C2-O4-C5 -177°; C2-O4-C5-N6 178°; O4-C5-N6-C7 -83°; C5-N6-C7-O8 -7°; N6-C7-C9-N10 9°,20.10

CC(C)[C@@H]1CCC[C@H](C#N)O1

conformer,shape,energy above the lowest (kJ/mol)
1,C1-C2-C4-C5 -58°; C2 on C4 equatorial; C9 on C8 equatorial,0.00
2,C1-C2-C4-C5 -173°; C2 on C4 equatorial; C9 on C8 equatorial,0.97
3,C1-C2-C4-C5 -180°,20.17
4,C1-C2-C4-C5 54°,20.92
5,C1-C2-C4-C5 -57°,21.71

N#C[C@@H]1CCC[C@H](C(=O)c2ocnc2NN)S1

conformer,shape,energy above the lowest (kJ/mol)
1,C6-C7-C8-O9 -5°; C7-C8-C10-O11 -8°; N13-C14-N15-N16 23°; C14-N15-N16-H28 -74°; C2 on C3 axial; C8 on C7 axial; hydrogen bond N15-H···O9 2.25 Å,0.00
2,C6-C7-C8-O9 -22°; C7-C8-C10-O11 -3°; N13-C14-N15-N16 17°; C14-N15-N16-H28 41°; C2 on C3 equatorial; C8 on C7 equatorial; hydrogen bond N15-H···O9 2.27 Å,6.66
3,C6-C7-C8-O9 117°; C7-C8-C10-O11 0°; N13-C14-N15-N16 1°; C14-N15-N16-H28 -60°; C2 on C3 equatorial; C8 on C7 equatorial; hydrogen bond N15-H···O9 2.21 Å,12.43
4,C6-C7-C8-O9 -17°; C7-C8-C10-O11 -14°; N13-C14-N15-N16 151°; C14-N15-N16-H28 68°; C2 on C3 equatorial; C8 on C7 equatorial; hydrogen bond N16-H···O9 2.10 Å,13.07
5,C6-C7-C8-O9 -15°; C7-C8-C10-O11 -176°; N13-C14-N15-N16 -8°; C14-N15-N16-H28 85°; C2 on C3 equatorial; C8 on C7 equatorial,15.24

CC(C)[C@@H](C#N)OC(=O)c1nc[nH]n1

conformer,shape,energy above the lowest (kJ/mol)
1,C1-C2-C4-C5 -61°; C2-C4-O7-C8 159°; C4-O7-C8-O9 0°; O7-C8-C10-N11 -1°,0.00
2,C1-C2-C4-C5 -60°; C2-C4-O7-C8 87°; C4-O7-C8-O9 1°; O7-C8-C10-N11 1°,0.38
3,C1-C2-C4-C5 175°; C2-C4-O7-C8 158°; C4-O7-C8-O9 0°; O7-C8-C10-N11 1°,0.81
4,C1-C2-C4-C5 58°; C2-C4-O7-C8 157°; C4-O7-C8-O9 0°; O7-C8-C10-N11 1°,1.01
5,C1-C2-C4-C5 175°; C2-C4-O7-C8 131°; C4-O7-C8-O9 1°; O7-C8-C10-N11 -180°,2.18

COC(=O)[C@@]1(OC)C[C@@H](NO)[C@H](C[C@@]23CCCC[C@@H]2CSCO3)O1

conformer,shape,energy above the lowest (kJ/mol)
1,C1-O2-C3-O4 0°; O2-C3-C5-O6 83°; C3-C5-O6-C7 -64°; C8-C9-N10-O11 46°; C9-N10-O11-H35 129°; C13 on C14 equatorial; O23 on C14 axial; C20 on C19 equatorial; C13 on C14 axial; C15 on C14 equatorial; C18 on C19 axial,0.00
2,C1-O2-C3-O4 0°; O2-C3-C5-O6 172°; C3-C5-O6-C7 -67°; C8-C9-N10-O11 46°; C9-N10-O11-H35 125°,14.20
3,C1-O2-C3-O4 -3°; O2-C3-C5-O6 86°; C3-C5-O6-C7 -65°; C8-C9-N10-O11 -66°; C9-N10-O11-H35 105°; hydrogen bond O11-H···O4 2.15 Å,16.98
4,C1-O2-C3-O4 0°; O2-C3-C5-O6 170°; C3-C5-O6-C7 -66°; C8-C9-N10-O11 175°; C9-N10-O11-H35 124°; C13 on C14 equatorial; O23 on C14 axial; C20 on C19 equatorial; C13 on C14 axial; C15 on C14 equatorial; C18 on C19 axial,17.99
5,C1-O2-C3-O4 0°; O2-C3-C5-O6 170°; C3-C5-O6-C7 -67°; C8-C9-N10-O11 69°; C9-N10-O11-H35 -127°,19.95

CC(=O)C(=C=O)Cc1ccc(Cl)cc1

conformer,shape,energy above the lowest (kJ/mol)
1,C1-C2-C4-C5 1°; C2-C4-C7-C8 84°; C4-C7-C8-C9 95°,0.00
2,C1-C2-C4-C5 3°; C2-C4-C7-C8 83°; C4-C7-C8-C9 -86°,0.00
3,C1-C2-C4-C5 1°; C2-C4-C7-C8 -85°; C4-C7-C8-C9 82°,0.10
4,C1-C2-C4-C5 -1°; C2-C4-C7-C8 178°; C4-C7-C8-C9 -85°,1.27